# Calculated effects of one substituent (isolated molecules, 298.15 K, from a machine-learned potential, ±0.5 kcal/mol)

## Deprotonation enthalpy

substituent	molecule	product	deprotonation enthalpy (kcal/mol)
4-nitrophenyl	NC(Cc1ccc([N+](=O)[O-])cc1)c1cccs1	[NH-]C(Cc1ccc([N+](=O)[O-])cc1)c1cccs1	373.1
cyano	N#CCC(N)c1cccs1	N#CCC([NH-])c1cccs1	373.8
4-fluorophenyl	NC(Cc1ccc(F)cc1)c1cccs1	[NH-]C(Cc1ccc(F)cc1)c1cccs1	378.7
allyl	C=CCCC(N)c1cccs1	C=CCCC([NH-])c1cccs1	383.4
methoxymethyl	COCCC(N)c1cccs1	COCCC([NH-])c1cccs1	383.7
isopropenyl	C=C(C)CC(N)c1cccs1	C=C(C)CC([NH-])c1cccs1	383.9
H	CC(N)c1cccs1	CC([NH-])c1cccs1	386.3

## Proton affinity

substituent	molecule	product	proton affinity (kcal/mol)
nitro	CC(=O)Nc1coc([N+](=O)[O-])n1	CC(=O)Nc1coc([N+](=O)[O-])[nH+]1	199.7
trifluoromethyl	CC(=O)Nc1coc(C(F)(F)F)n1	CC(=O)Nc1coc(C(F)(F)F)[nH+]1	205.0
formyl	CC(=O)Nc1coc(C=O)n1	CC(=O)Nc1coc(C=O)[nH+]1	209.4
chloro	CC(=O)Nc1coc(Cl)n1	CC(=O)Nc1coc(Cl)[nH+]1	210.8
carboxy	CC(=O)Nc1coc(C(=O)O)n1	CC(=O)Nc1coc(C(=O)O)[nH+]1	211.4
bromo	CC(=O)Nc1coc(Br)n1	CC(=O)Nc1coc(Br)[nH+]1	212.2
acetyl	CC(=O)Nc1coc(C(C)=O)n1	CC(=O)Nc1coc(C(C)=O)[nH+]1	213.8
H	CC(=O)Nc1cocn1	CC(=O)Nc1coc[nH+]1	213.9
ethynyl	C#Cc1nc(NC(C)=O)co1	C#Cc1[nH+]c(NC(C)=O)co1	215.4
mercapto	CC(=O)Nc1coc(S)n1	CC(=O)Nc1coc(S)[nH+]1	216.5
hydroxymethyl	CC(=O)Nc1coc(CO)n1	CC(=O)Nc1coc(CO)[nH+]1	219.6
vinyl	C=Cc1nc(NC(C)=O)co1	C=Cc1[nH+]c(NC(C)=O)co1	219.8
methoxy	COc1nc(NC(C)=O)co1	COc1[nH+]c(NC(C)=O)co1	219.8
acetoxy	CC(=O)Nc1coc(OC(C)=O)n1	CC(=O)Nc1coc(OC(C)=O)[nH+]1	220.0
isopropyl	CC(=O)Nc1coc(C(C)C)n1	CC(=O)Nc1coc(C(C)C)[nH+]1	222.7
phenyl	CC(=O)Nc1coc(-c2ccccc2)n1	CC(=O)Nc1coc(-c2ccccc2)[nH+]1	222.8
amino	CC(=O)Nc1coc(N)n1	CC(=O)Nc1coc(N)[nH+]1	223.5
tert-butyl	CC(=O)Nc1coc(C(C)(C)C)n1	CC(=O)Nc1coc(C(C)(C)C)[nH+]1	224.0
acetamido	CC(=O)Nc1coc(NC(C)=O)n1	CC(=O)Nc1coc(NC(C)=O)[nH+]1	224.6
benzyl	CC(=O)Nc1coc(Cc2ccccc2)n1	CC(=O)Nc1coc(Cc2ccccc2)[nH+]1	224.6

substituent	molecule	product	proton affinity (kcal/mol)
trifluoromethyl	FC(F)(F)c1ccncn1	FC(F)(F)c1cc[nH+]cn1	203.2
fluoro	Fc1ccncn1	Fc1cc[nH+]cn1	207.5
bromo	Brc1ccncn1	Brc1cc[nH+]cn1	209.6
methylsulfinyl	CS(=O)c1ccncn1	CS(=O)c1cc[nH+]cn1	209.7
trifluoromethoxy	FC(F)(F)Oc1ccncn1	FC(F)(F)Oc1cc[nH+]cn1	209.9
H	c1cncnc1	c1cnc[nH+]c1	211.9
fluoromethyl	FCc1ccncn1	FCc1cc[nH+]cn1	212.6
ethynyl	C#Cc1ccncn1	C#Cc1cc[nH+]cn1	213.4
oxiranyl	c1cc(C2CO2)ncn1	c1cc(C2CO2)nc[nH+]1	215.2
carboxymethyl	O=C(O)Cc1ccncn1	O=C(O)Cc1cc[nH+]cn1	215.7
dimethylphosphino	CP(C)c1ccncn1	CP(C)c1cc[nH+]cn1	216.2
hydroxy	Oc1ccncn1	Oc1cc[nH+]cn1	216.6
allyl	C=CCc1ccncn1	C=CCc1cc[nH+]cn1	217.7
propynyl	CC#Cc1ccncn1	CC#Cc1cc[nH+]cn1	218.6
isopropyl	CC(C)c1ccncn1	CC(C)c1cc[nH+]cn1	218.7
aminomethyl	NCc1ccncn1	NCc1cc[nH+]cn1	219.9
isopropenyl	C=C(C)c1ccncn1	C=C(C)c1cc[nH+]cn1	220.0
methoxy	COc1ccncn1	COc1cc[nH+]cn1	221.1
phenoxy	c1ccc(Oc2ccncn2)cc1	c1ccc(Oc2cc[nH+]cn2)cc1	221.7
acetamido	CC(=O)Nc1ccncn1	CC(=O)Nc1cc[nH+]cn1	222.4